Isomers, calculated (isolated molecules, 298.15 K):

C12H20F3N (±0.7 kcal/mol):

| isomer | ΔH relative to the lowest isomer listed (kcal/mol) |
| --- | --- |
| NC[C@H]1CC[C@@H]2CC[C@@H](C(F)(F)F)C[C@H]2C1 | 0.0 |
| FC(F)(F)[C@H]1CCCC[C@@H]2CCCN[C@@H]2C1 | 16.1 |
| CC(C)(C)[C@]12CC[C@H]1CC[C@@H](C(F)(F)F)N2 | 28.8 |
| CC(C)(CC(F)F)[C@H]1C[C@H]2[C@@H](CN1)[C@@]2(C)F | 47.4 |

C7H12O3S (±0.2 kcal/mol):

| isomer | ΔH relative to the lowest isomer listed (kcal/mol) |
| --- | --- |
| COC(=O)[C@H]1CS[C@@H](OC)C1 | 0.0 |
| COC(=O)[C@H]1CS[C@H](OC)C1 | 0.0 |

C8H12O3 (±0.2 kcal/mol):

| isomer | ΔH relative to the lowest isomer listed (kcal/mol) |
| --- | --- |
| O=C1O[C@H](C2CC2)C[C@@H]1CO | 0.0 |
| O=C1O[C@H](C2CC2)C[C@H]1CO | 1.0 |